Calculated forces (±0.009 eV/Å), one bond to hydrogen stretched or pressed. Atoms in the order of the SMILES, hydrogens last

molecule                bond    relaxed length (Å)  length (Å)  force on H, away from its neighbour (eV/Å)  energy above the relaxed shape (eV)
CC(C)C[C@@](N)(O)C1CC1  C9–H25  1.08                1.40        -4.83                                       1.05
C=CCCC(=N)C(C)(C)C      C4–H17  1.09                1.42        -4.36                                       0.97
O=C(O)/C=C\OCCO         C4–H11  1.08                1.40        -4.91                                       1.07